Calculated isomers (isolated molecules, 298.15 K)

C6H12N4O (±2 kJ/mol)

isomer,enthalpy above the lowest of these (kJ/mol)
N#CCCNC(=O)[C@@H](N)CN,0
CN(C)C[C@@](N)(C#N)C(N)=O,48
CN(C)[C@@H](N)C(=O)NCC#N,61
CN(C)CNC(=O)[C@@H](N)C#N,72
CO[C@@H]1NC[C@@](C#N)(CN)N1,114
COc1nc[nH]c1N(C)CN,124
CC(C)[C@@H](CO)n1ncnn1,141
CC(C)COc1nnn(C)n1,167
CC(C)(C)ONc1ncn[nH]1,187
CN(C)CCCC(=O)N=[N+]=[N-],205
CNc1nnoc1CN(C)C,266
C#CN[C@@H]1CNCN[C@@H]1NO,399

C5H7NO2S (±0.8 kJ/mol)

isomer,enthalpy above the lowest of these (kJ/mol)
O=C(C[C@@H]1CO1)/N=C\S,0
O=C(C[C@@H]1CO1)/N=C/S,1

C6H11NO2 (±1.7 kJ/mol)

isomer,enthalpy above the lowest of these (kJ/mol)
CCC/C=N/CC(=O)O,0
CC/C=N/COC(C)=O,21
CC/N=C/COC(C)=O,32
CC/N=C/CC(=O)OC,38
CC(=O)C/C=N/CCO,74

C14H27FN2O4Si (±1.3 kJ/mol)

isomer,enthalpy above the lowest of these (kJ/mol)
CC[C@@]1(C(=O)OC)CC[C@H]([Si](C)(C)CC(=O)O)[C@H](F)[C@@H]1NN,0
CC[C@@]1(C(=O)OC)CC[C@H]([Si](C)(C)CC(=O)O)[C@@H](F)[C@H]1NN,3
CC[C@@]1(C(=O)OC)CC[C@H]([Si](C)(C)CC(=O)O)[C@@H](F)[C@@H]1NN,11
CC[C@@]1(C(=O)OC)CC[C@@H]([Si](C)(C)CC(=O)O)[C@H](F)[C@@H]1NN,19

C11H11ClS (±2 kJ/mol)

isomer,enthalpy above the lowest of these (kJ/mol)
S[C@@H]1CCC=C1c1ccc(Cl)cc1,0
C=CCC(=S)Cc1ccc(Cl)cc1,76
S=C(CC1CC1)c1ccc(Cl)cc1,96

C8H13ClO2 (±2 kJ/mol)

isomer,enthalpy above the lowest of these (kJ/mol)
CC(=O)O[C@@H]1CCC[C@@H](Cl)C1,0
CC(=O)O[C@@H]1CCCC[C@H]1Cl,3
COC(=O)[C@H]1CC[C@H](Cl)CC1,21
COC(=O)[C@@H]1CCC[C@@H](Cl)C1,21
COC(=O)[C@@H]1CCCC[C@H]1Cl,22
CC(C)(C)[C@@H]1COC(=O)[C@H]1Cl,49
C=C[C@@H](CC)OC(=O)CCCl,102
C=C[C@@H](Cl)OC/C=C/COC,296